Proton affinities of C=CN1CCOC(C(N)=O)C1 (calculated, gas phase, 298.15 K, ±0.02 eV)

| ion formed | atom | proton affinity (eV) |
| --- | --- | --- |
| C=C[NH+]1CCOC(C(N)=O)C1 | N | 9.741 |
| C=CN1CCOC(C(N)=[OH+])C1 | O | 8.990 |